Computed enthalpies of isomers of C7H11BrN4O (gas phase, 298.15 K, ±0.6 kcal/mol)

isomer	enthalpy above the lowest of these (kcal/mol)
C[C@H](CC(N)=O)c1nc(Br)nn1C	0.0
NC[C@]1(N)O[C@@H](Br)Cc2[nH]cnc21	10.0
COCN(CN)c1ncncc1Br	33.3